Acidities, computed (isolated molecules, 298.15 K, from a machine-learned potential, ±0.4 kcal/mol)

CC1CCCC1S

ion formed: atom; deprotonation enthalpy (kcal/mol)
- CC1CCCC1[S-]: S; 351.9

NCc1nc[nH]n1

- NCc1nc[n-]n1: N; 341.6
- [NH-]Cc1nc[nH]n1: N; 396.3

COCSCCO

- COCSCC[O-]: O; 368.6

O=C1C=CC=CC1CF

- O=c1cccc[c-]1CF: C; 323.7